Geometry (calculated, isolated molecules, Å, at the energy minimum)

**CC(=O)O[C@H]1CCC[C@H](N)N1, C7H14N2O2**

25
CC(=O)O[C@H]1CCC[C@H](N)N1 C7H14N2O2
H -0.3989 -1.4241 -1.6656
H 2.5708 -1.3267 0.3384
C 1.4711 0.3551 1.1212
C -1.7263 1.8216 -0.4990
C 1.6605 -1.1429 0.9165
H 0.6043 0.5264 1.7636
H 2.3344 0.7825 1.6306
C 0.4931 -1.7425 0.1541
H -3.4525 2.9119 0.0832
H -3.6995 1.1536 -0.0496
H -0.0958 -3.5877 -0.4845
H 1.0354 2.1091 -0.0944
H 0.0188 0.8399 -1.9773
O -1.2711 2.6755 -1.2195
H 1.7585 -1.6658 1.8667
H -2.8231 1.8032 1.3275
N 0.3359 -1.0059 -1.1101
C 1.2575 1.0507 -0.2171
H -0.4113 -1.6602 0.7673
H 1.4820 -3.2621 -0.7385
O -1.1386 0.6350 -0.2797
N 0.7211 -3.1494 -0.0793
C 0.1296 0.3979 -0.9908
H 2.1578 0.9675 -0.8283
C -3.0136 1.9376 0.2646

Rotational constants (GHz): 2.062, 0.672, 0.611

**CC(=O)O[C@H]1CCC[C@@H](N)N1, C7H14N2O2**

25
CC(=O)O[C@H]1CCC[C@@H](N)N1 C7H14N2O2
C 0.4115 1.1434 2.0419
H -0.5143 -1.4570 -0.5459
H 0.3352 2.0593 2.6270
H 0.1562 -1.5808 1.7354
H 1.3555 1.1171 -3.9950
H -0.3126 2.0597 0.2282
H -2.6961 -1.3652 1.2228
C 0.5463 1.4755 0.5617
C 0.8186 0.1748 -3.9273
H 1.2394 -0.5578 -4.6064
H 1.4486 2.0529 0.3628
N -0.5851 -0.6052 0.0002
H -1.9768 -2.2444 2.3997
H -0.2206 0.3637 -4.1911
H -0.8901 -0.0404 3.3101
C 0.8704 -0.3557 -2.5268
O 1.1195 -1.4954 -2.2221
H 1.3099 0.6223 2.3853
H 1.5171 -0.3445 -0.0815
C -0.8054 0.2539 2.2626
H -1.7165 0.7921 1.9882
C -0.7154 -0.9965 1.3995
C 0.5837 0.2057 -0.2564
N -1.8600 -1.8852 1.4615
O 0.5809 0.6078 -1.6343

Rotational constants (GHz): 2.009, 0.680, 0.552